Relaxed molecules, computed positions (bohr). Atoms in the order of the SMILES, hydrogens last

atom,x (bohr),y (bohr),z (bohr)
N1,1.708,-9.301,-7.858
C2,1.682,-7.672,-6.396
C3,1.653,-5.659,-4.580
C4,-0.616,-4.443,-4.001
C5,-0.635,-2.503,-2.242
C6,1.597,-1.757,-1.047
C7,1.592,0.315,0.836
N8,3.737,0.726,2.096
C9,3.688,2.582,3.802
C10,1.555,4.016,4.262
C11,-0.594,3.469,2.841
C12,-3.000,4.946,3.165
C13,-5.331,3.600,2.157
O14,-5.329,3.433,-0.507
N15,-0.560,1.618,1.128
C16,3.856,-2.990,-1.633
C17,3.892,-4.929,-3.392
H18,-2.341,-5.026,-4.921
H19,-2.389,-1.573,-1.775
H20,5.426,2.909,4.831
H21,1.549,5.500,5.664
H22,-2.800,6.747,2.176
H23,-3.243,5.382,5.168
H24,-5.474,1.723,3.015
H25,-7.012,4.662,2.676
H26,-3.814,2.509,-0.921
H27,5.569,-2.406,-0.696
H28,5.637,-5.882,-3.851

Bonds of each atom but hydrogen, with their lengths:
N1: C2 2.189
C2: N1 2.189, C3 2.711
C3: C2 2.711, C4 2.639, C17 2.638
C4: C3 2.639, C5 2.619, H18 2.040
C5: C4 2.619, C6 2.639, H19 2.039
C6: C5 2.639, C7 2.800, C16 2.639
C7: C6 2.800, N8 2.521, N15 2.533
N8: C7 2.521, C9 2.521
C9: N8 2.521, C10 2.611, H20 2.046
C10: C9 2.611, C11 2.634, H21 2.042
C11: C10 2.634, C12 2.842, N15 2.522
C12: C11 2.842, C13 2.874, H22 2.064, H23 2.064
C13: C12 2.874, O14 2.669, H24 2.069, H25 2.055
O14: C13 2.669, H26 1.822
N15: C7 2.533, C11 2.522
C16: C6 2.639, C17 2.618, H27 2.038
C17: C3 2.638, C16 2.618, H28 2.041

Triple bond: N1#C2
Aromatic bonds: C3:C4, C3:C17, C4:C5, C5:C6, C6:C16, C7:N8, C7:N15, N8:C9, C9:C10, C10:C11, C11:N15, C16:C17

SMILES: N#Cc1ccc(-c2nccc(CCO)n2)cc1

atom,x (bohr),y (bohr),z (bohr)
F1,-2.929,-1.957,-3.448
C2,-1.729,0.345,-3.158
S3,-2.320,1.684,-0.119
C4,-0.493,-0.421,1.839
C5,2.253,0.309,2.001
F6,3.436,-1.207,3.702
F7,3.416,-0.062,-0.261
H8,0.278,0.053,-3.460
H9,-2.497,1.665,-4.535
H10,-1.303,-0.324,3.727
H11,-0.663,-2.356,1.159
H12,2.553,2.268,2.552

Bonds of each atom but hydrogen, with their lengths:
F1: C2 2.612
C2: F1 2.612, S3 3.373, H8 2.050, H9 2.056
S3: C2 3.373, C4 3.406
C4: S3 3.406, C5 2.846, H10 2.057, H11 2.058
C5: C4 2.846, F6 2.567, F7 2.570, H12 2.057
F6: C5 2.567
F7: C5 2.570

SMILES: FCSCC(F)F

atom,x (bohr),y (bohr),z (bohr)
C1,-5.052,0.309,4.074
C2,-3.352,1.689,3.387
B3,-1.221,3.400,2.508
C4,1.091,2.380,0.986
C5,1.008,-0.340,0.104
C6,-0.865,-1.075,-2.016
C7,1.148,-2.928,-3.027
C8,3.156,-1.382,-1.578
H9,-6.544,-0.889,4.682
H10,-1.326,5.582,3.055
H11,2.736,2.700,2.220
H12,1.434,3.649,-0.617
H13,0.724,-1.600,1.714
H14,-2.702,-1.815,-1.469
H15,-1.130,0.504,-3.317
H16,0.914,-4.801,-2.201
H17,1.356,-3.115,-5.063
H18,4.702,-2.389,-0.672
H19,3.928,0.117,-2.765

Bonds of each atom but hydrogen, with their lengths:
C1: C2 2.295, H9 2.008
C2: C1 2.295, B3 2.871
B3: C2 2.871, C4 2.950, H10 2.252
C4: B3 2.950, C5 2.861, H11 2.081, H12 2.073
C5: C4 2.861, C6 2.923, C8 2.920, H13 2.064
C6: C5 2.923, C7 2.917, H14 2.055, H15 2.063
C7: C6 2.917, C8 2.919, H16 2.060, H17 2.055
C8: C5 2.920, C7 2.919, H18 2.055, H19 2.062

Triple bond: C1#C2

SMILES: C#CBCC1CCC1

atom,x (bohr),y (bohr),z (bohr)
C1,2.406,1.030,-5.815
C2,1.969,-0.560,-3.457
C3,-0.821,-1.202,-3.164
C4,2.974,0.837,-1.128
C5,2.981,-0.779,1.207
C6,1.464,-0.446,3.130
C7,-0.160,-0.161,4.966
S8,-3.102,-1.811,4.847
C9,-5.041,0.974,4.664
O10,-3.547,-2.891,7.388
H11,1.708,0.068,-7.496
H12,1.408,2.830,-5.658
H13,4.406,1.434,-6.089
H14,3.033,-2.325,-3.650
H15,-1.930,0.529,-2.983
H16,-1.512,-2.224,-4.812
H17,-1.170,-2.359,-1.497
H18,4.903,1.470,-1.500
H19,1.827,2.522,-0.804
H20,4.302,-2.346,1.280
H21,0.172,0.944,6.659
H22,-4.648,2.158,6.299
H23,-4.633,1.965,2.909
H24,-6.994,0.340,4.700

Bonds of each atom but hydrogen, with their lengths:
C1: C2 2.877, H11 2.059, H12 2.064, H13 2.059
C2: C1 2.877, C3 2.878, C4 2.896, H14 2.070
C3: C2 2.878, H15 2.064, H16 2.059, H17 2.059
C4: C2 2.896, C5 2.840, H18 2.064, H19 2.064
C5: C4 2.840, C6 2.472, H20 2.051
C6: C5 2.472, C7 2.468
C7: C6 2.468, S8 3.375, H21 2.049
S8: C7 3.375, C9 3.398, O10 2.797
C9: S8 3.398, H22 2.057, H23 2.056, H24 2.054
O10: S8 2.797

Double bonds: C5=C6, C6=C7, S8=O10

SMILES: CC(C)CC=C=C[S@](C)=O

atom,x (bohr),y (bohr),z (bohr)
C1,-1.979,5.072,-2.173
O2,0.390,4.120,-2.953
C3,2.216,4.317,-1.025
C4,1.653,2.722,1.287
N5,1.970,3.798,3.430
C6,0.843,0.071,0.905
C7,-0.542,-1.200,2.759
C8,-1.271,-3.692,2.446
C9,-0.629,-5.006,0.247
N10,-1.257,-7.544,-0.030
C11,0.738,-3.744,-1.626
C12,1.439,-1.242,-1.306
H13,-3.231,4.971,-3.794
H14,-1.815,7.035,-1.546
H15,-2.772,3.950,-0.630
H16,4.000,3.709,-1.860
H17,2.425,6.268,-0.379
H18,1.687,2.545,4.865
H19,-1.105,-0.215,4.462
H20,-2.352,-4.634,3.905
H21,-2.748,-8.116,0.999
H22,-1.362,-8.149,-1.829
H23,1.245,-4.733,-3.344
H24,2.455,-0.301,-2.805

Bonds of each atom but hydrogen, with their lengths:
C1: O2 2.670, H13 2.051, H14 2.067, H15 2.066
O2: C1 2.670, C3 2.663
C3: O2 2.663, C4 2.865, H16 2.061, H17 2.066
C4: C3 2.865, N5 2.419, C6 2.798
N5: C4 2.419, H18 1.926
C6: C4 2.798, C7 2.640, C12 2.640
C7: C6 2.640, C8 2.615, H19 2.046
C8: C7 2.615, C9 2.641, H20 2.046
C9: C8 2.641, N10 2.629, C11 2.640
N10: C9 2.629, H21 1.900, H22 1.901
C11: C9 2.640, C12 2.618, H23 2.046
C12: C6 2.640, C11 2.618, H24 2.041

Double bond: C4=N5
Aromatic bonds: C6:C7, C6:C12, C7:C8, C8:C9, C9:C11, C11:C12

SMILES: COCC(=N)c1ccc(N)cc1

atom,x (bohr),y (bohr),z (bohr)
C1,5.474,0.910,0.079
C2,4.055,-0.858,-0.145
C3,2.313,-2.992,-0.364
C4,-0.436,-2.164,-0.682
O5,-0.645,-0.896,-3.005
C6,-1.198,-0.551,1.585
O7,-1.549,-1.524,3.619
C8,-1.439,2.283,1.235
C9,-3.845,3.047,-0.073
O10,-5.034,1.698,-1.483
H11,6.753,2.444,0.264
H12,2.448,-4.166,1.320
H13,2.820,-4.138,-1.997
H14,-1.622,-3.853,-0.624
H15,-2.387,-0.391,-3.191
H16,0.129,2.975,0.075
H17,-1.345,3.185,3.082
H18,-4.495,4.987,0.307

Bonds of each atom but hydrogen, with their lengths:
C1: C2 2.278, H11 2.006
C2: C1 2.278, C3 2.763
C3: C2 2.763, C4 2.889, H12 2.057, H13 2.058
C4: C3 2.889, O5 2.655, C6 2.885, H14 2.065
O5: C4 2.655, H15 1.823
C6: C4 2.885, O7 2.282, C8 2.866
O7: C6 2.282
C8: C6 2.866, C9 2.843, H16 2.070, H17 2.058
C9: C8 2.843, O10 2.285, H18 2.081
O10: C9 2.285

Double bonds: C6=O7, C9=O10
Triple bond: C1#C2

C4 [C@H]: H14, O5, C6 anticlockwise seen from C3

SMILES: C#CC[C@H](O)C(=O)CC=O